# Computed proton affinities of CC(C)CNS(=O)(=O)C[N+](=O)[O-] (gas phase, 298.15 K, from a machine-learned potential, ±0.5 kcal/mol)

ion formed: atom; proton affinity (kcal/mol)
CC(C)CNS(=O)(=[OH+])C[N+](=O)[O-]: O; 186.2